Geometry, computed (gas phase, Å, at the energy minimum)

17
C4H5N3O4S
H -1.7806 1.8020 -0.0298
H -3.0386 -0.4671 -0.1721
C -1.1330 -1.3214 -0.3474
N -1.5811 -2.6923 -0.4279
C -1.3326 0.8328 -0.1438
C 2.3776 0.9168 0.9900
O -2.8007 -2.8456 -0.3930
N -2.0425 -0.3286 -0.2093
N 0.1000 -0.9108 -0.3859
H 3.2829 1.5194 0.9676
H 2.6051 -0.1246 0.7787
S 1.3576 1.5333 -0.3053
O -0.7447 -3.5639 -0.5195
O 0.8400 2.8182 0.0616
O 2.0502 1.3529 -1.5406
C -0.0192 0.4477 -0.2606
H 1.8596 1.0313 1.9374
SMILES: CS(=O)(=O)c1c[nH]c([N+](=O)[O-])n1

25
C10H10N2O2S
C 2.2689 0.7323 1.4237
N -1.8949 1.4984 0.3814
C 2.0917 -0.6617 -0.5311
H 5.2441 -0.7273 0.7171
H -0.3243 2.3286 1.5717
H 1.8184 1.3951 2.1506
H -4.5166 -1.9496 -1.4538
C 0.0850 0.5695 0.2355
C 4.1994 -0.4671 0.6249
H -2.7508 -2.1761 -1.2575
N -0.7467 -0.1093 -0.6257
H -2.6925 2.0684 0.6082
C 3.4344 -0.9966 -0.4089
O -3.1883 0.1444 -2.7632
C -3.6246 -1.6236 -0.9234
H 3.8849 -1.6693 -1.1250
C 3.6114 0.3983 1.5420
S -3.3940 0.0667 -1.3537
H -3.7594 -1.7013 0.1511
C 1.4974 0.2093 0.3835
O -4.4024 0.8683 -0.7178
C -1.9109 0.4791 -0.5091
H 4.1970 0.8095 2.3520
C -0.6188 1.5780 0.8619
H 1.4916 -1.0641 -1.3342
SMILES: CS(=O)(=O)c1nc(-c2ccccc2)c[nH]1

18
C5H6N2O4S
S 0.0421 0.0137 -2.1667
C -0.9485 0.0587 2.9444
O -1.2496 0.3352 -2.6749
C 0.1562 -1.6082 1.3444
N -0.6171 0.3381 0.4964
O -1.5476 1.2572 2.9027
C 1.0163 1.4779 -2.1529
H 0.4914 2.2294 -1.5700
N 0.4005 -1.5676 0.0062
H 1.1030 1.7880 -3.1922
H 0.8441 -2.2606 -0.5752
H 0.4266 -2.4361 1.9724
H -1.5469 1.5585 1.9825
O 0.8080 -1.0667 -2.7196
H 1.9920 1.2527 -1.7329
C -0.0858 -0.3870 -0.4568
C -0.4693 -0.4194 1.6311
O -0.8153 -0.5639 3.9613
SMILES: CS(=O)(=O)c1nc(C(=O)O)c[nH]1

17
C5H6N2O3S
O -4.1904 -0.1201 0.2115
H -2.2050 -2.0856 -0.8636
N -0.2239 -1.2623 -0.8122
C -1.5691 -1.2537 -0.6241
H -3.1452 1.5452 0.6885
H 0.3578 -1.9984 -1.1788
H 1.7962 1.6010 1.4222
N -0.7079 0.7333 0.0341
C 2.3766 0.7281 1.1374
O 2.5593 -0.9475 -0.8650
H 2.1659 -0.1210 1.7806
C -1.8551 -0.0135 -0.0943
S 1.9614 0.3116 -0.5197
O 2.1602 1.4615 -1.3381
H 3.4406 0.9547 1.1298
C -3.1634 0.5152 0.3007
C 0.2421 -0.0484 -0.4091
SMILES: CS(=O)(=O)c1nc(C=O)c[nH]1